## Computed bonds broken and formed (isolated molecules, 298.15 K, bond dissociation enthalpies in kJ/mol, machine-learned potential, ±2 kJ/mol)

NC(=O)COC(=O)C(N)C(N)=O + hydrogen chloride, Cl → NC(=O)C(N)Cl + NC(=O)COC=O; broken C-C in NC(=O)COC(=O)C(N)C(N)=O 338.1, Cl-H in hydrogen chloride, Cl 431.1; formed C-Cl in NC(=O)C(N)Cl 288.2, C-H in NC(=O)COC=O 416.5; ΔH 769.2 - 704.7 = 64.5 kJ/mol